Molecules in contact (computed, isolated molecules, best geometry found, against the relaxed molecules far apart, from a machine-learned potential, ±0.4 kJ/mol)

| pair | energy gained on contact (kJ/mol) | closest contact |
| --- | --- | --- |
| FC(F)(F)CS with C | 6.5 | H···H 2.57 Å |
| CC=C=CS with Clc1ccccc1 | 18.8 | H···H 2.45 Å |
| CNC with C[N+](=O)[O-] | 24.4 | N···H 2.55 Å |
| C=C[C@@H]1C[C@@H]1O with CC(C)=O | 24.5 | H···O 1.88 Å |
| N#CC(=O)C=O with Nc1ccccc1 | 35.2 | O···H 2.63 Å |
| CCCN=C=S with c1cc[nH]c1 | 35.6 | H···C 2.66 Å |